Dissociation curves (calculated, gas phase, molecules kept rigid in the shapes that they have in contact, zero with the same shapes far apart, machine-learned potential, ±0.4 kJ/mol):

C=C=CC(C)=O and tetrahydrofuran, C1CCOC1, H···O

| distance (Å) | interaction energy (kJ/mol) |
| --- | --- |
| 1.79 | -9.2 |
| 1.99 | -20.5 |
| 2.19 | -22.9 |
| 2.39 | -21.6 |
| 2.59 | -18.8 |
| 2.89 | -14.4 |
| 3.19 | -10.7 |
| 3.69 | -6.4 |
| 4.19 | -3.9 |
| 5.19 | -1.7 |
| 6.19 | -0.8 |
| 8.19 | -0.3 |

O=CC(=O)F and c1cnc[nH]1, C···N

| distance (Å) | interaction energy (kJ/mol) |
| --- | --- |
| 2.19 | -24.4 |
| 2.39 | -38.0 |
| 2.59 | -41.2 |
| 2.79 | -39.2 |
| 2.99 | -34.8 |
| 3.29 | -27.4 |
| 3.59 | -20.8 |
| 4.09 | -12.9 |
| 4.59 | -8.3 |
| 5.59 | -3.6 |
| 6.59 | -1.8 |
| 8.59 | -0.6 |

NC(=O)N1CC1 and hydrogen chloride, Cl, O···H

| distance (Å) | interaction energy (kJ/mol) |
| --- | --- |
| 1.30 | -14.2 |
| 1.50 | -36.9 |
| 1.70 | -41.8 |
| 1.90 | -39.1 |
| 2.10 | -33.7 |
| 2.40 | -25.0 |
| 2.70 | -17.9 |
| 3.20 | -10.1 |
| 3.70 | -5.9 |
| 4.70 | -2.4 |
| 5.70 | -1.1 |
| 7.70 | -0.4 |

C=C(C)CCBr and furan, c1ccoc1, Br···C

| distance (Å) | interaction energy (kJ/mol) |
| --- | --- |
| 3.50 | -10.9 |
| 3.70 | -17.5 |
| 3.90 | -19.0 |
| 4.10 | -18.1 |
| 4.30 | -16.2 |
| 4.60 | -13.0 |
| 4.90 | -10.0 |
| 5.40 | -6.3 |
| 5.90 | -3.9 |
| 6.90 | -1.6 |
| 7.90 | -0.8 |
| 9.90 | -0.3 |

FCCO[SiH3] and ammonia, N, C···N

| distance (Å) | interaction energy (kJ/mol) |
| --- | --- |
| 2.91 | -7.3 |
| 3.11 | -15.9 |
| 3.31 | -17.9 |
| 3.51 | -16.8 |
| 3.71 | -14.7 |
| 4.01 | -11.3 |
| 4.31 | -8.5 |
| 4.81 | -5.2 |
| 5.31 | -3.3 |
| 6.31 | -1.5 |
| 7.31 | -0.8 |
| 9.31 | -0.3 |

N=CC=O and fluoromethane, CF, C···F

| distance (Å) | interaction energy (kJ/mol) |
| --- | --- |
| 2.78 | -6.6 |
| 2.98 | -12.1 |
| 3.18 | -13.3 |
| 3.38 | -12.6 |
| 3.58 | -11.3 |
| 3.88 | -9.1 |
| 4.18 | -7.3 |
| 4.68 | -5.1 |
| 5.18 | -3.6 |
| 6.18 | -2.0 |
| 7.18 | -1.3 |
| 9.18 | -0.6 |